**Enthalpies of isomers (calculated, isolated molecules, 298.15 K, from a machine-learned potential, ±0.9 kJ/mol)**

C8H14NO3P

| isomer | relative enthalpy (kJ/mol) |
| --- | --- |
| CC(=O)N/C=C\C(=O)OCP(C)C | 0 |
| CC(=O)N/C=C/C(=O)OCP(C)C | 23 |

C13H18ClN3O4S

| isomer | relative enthalpy (kJ/mol) |
| --- | --- |
| CS[C@H]1N[C@H]2[C@H](C(=O)c3ncco3)OC[C@@]2(CCl)C[C@@H]1NO | 0 |
| CS[C@H]1N[C@H]2[C@H](C(=O)c3ncco3)OC[C@@]2(CCl)C[C@H]1NO | 6 |
| CS[C@H]1N[C@H]2[C@@H](C(=O)c3ncco3)OC[C@@]2(CCl)C[C@@H]1NO | 15 |
| CS[C@H]1N[C@H]2[C@H](C(=O)c3ncco3)OC[C@]2(CCl)C[C@@H]1NO | 15 |

C9H11N

| isomer | relative enthalpy (kJ/mol) |
| --- | --- |
| CC#CC/C(C#CC)=N/C | 0 |
| CC#CC/C(C#CC)=N\C | 17 |

C4H6FNO

| isomer | relative enthalpy (kJ/mol) |
| --- | --- |
| C[C@H]1C(=O)N[C@@H]1F | 0 |
| C[C@H]1C(=O)N[C@H]1F | 0 |